Conformers of CC(=O)OCOc1cccc(C2CC2)c1, calculated (gas phase, atoms numbered as in the SMILES, hydrogens last, from a machine-learned potential, ±0.1 kcal/mol):

| conformer | shape | relative energy (kcal/mol) |
| --- | --- | --- |
| 1 | C1-C2-O4-C5 -176°; C2-O4-C5-O6 83°; O4-C5-O6-C7 74°; C5-O6-C7-C8 168°; C10-C11-C12-C13 146° | 0.00 |
| 2 | C1-C2-O4-C5 175°; C2-O4-C5-O6 -81°; O4-C5-O6-C7 -73°; C5-O6-C7-C8 8°; C10-C11-C12-C13 144° | 0.07 |
| 3 | C1-C2-O4-C5 -175°; C2-O4-C5-O6 81°; O4-C5-O6-C7 73°; C5-O6-C7-C8 172°; C10-C11-C12-C13 58° | 1.09 |
| 4 | C1-C2-O4-C5 -175°; C2-O4-C5-O6 82°; O4-C5-O6-C7 74°; C5-O6-C7-C8 172°; C10-C11-C12-C13 -125° | 1.16 |
| 5 | C1-C2-O4-C5 -176°; C2-O4-C5-O6 82°; O4-C5-O6-C7 73°; C5-O6-C7-C8 -7°; C10-C11-C12-C13 126° | 1.22 |